# Reaction energies, calculated (gas phase, 298.15 K, ±0.02 eV)

| reaction | ΔH (eV) | ΔG (eV) |
| --- | --- | --- |
| CC(C)CCC(C)Cl + C (methane) -> CCCC(C)C + CCCl (chloroethane) | 0.266 | 0.147 |
| CC(C)CCC(C)Cl + C (methane) -> CCC (propane) + CCCC(C)Cl | 0.174 | 0.075 |
| CC(C)CCC(C)Cl -> CC=CCC(C)C + Cl (hydrogen chloride) | 0.657 | 0.159 |
| CC(C)CCC(C)Cl -> C=CCCC(C)C + Cl (hydrogen chloride) | 0.779 | 0.300 |